Calculated geometry (isolated molecules, Å, at the energy minimum):

35
C16H17NO
C 2.789 0.409 0.742
C 1.274 0.192 -1.119
N -1.430 -1.482 0.445
H 2.490 -2.831 -0.211
C -1.276 2.965 -0.288
C -1.686 0.934 0.954
C -0.595 3.503 0.801
C -2.270 -0.454 1.038
C -1.489 -1.764 -0.883
H 3.660 -1.426 1.445
C 2.988 -0.969 0.731
C 1.932 0.987 -0.186
C -0.455 2.756 1.964
C -0.476 -2.770 -1.382
H -0.897 0.901 2.948
H -0.993 -3.423 -2.083
H -2.346 1.261 -1.056
H -1.389 3.545 -1.194
C 0.688 -2.061 -2.089
C -1.820 1.688 -0.213
H -0.609 -1.777 0.946
H -3.222 -0.492 0.513
H 0.288 -1.460 -2.906
H 1.760 2.054 -0.177
H -0.180 4.500 0.743
C 2.328 -1.760 -0.203
C -1.000 1.478 2.037
H 0.593 0.645 -1.828
H 3.299 1.025 1.469
H -0.093 -3.377 -0.561
H -2.439 -0.721 2.080
H 1.345 -2.815 -2.524
H 0.070 3.168 2.815
C 1.462 -1.189 -1.138
O -2.301 -1.241 -1.632
SMILES: O=C(CCc1ccccc1)NCc1ccccc1

22
C7H13NO
H 3.467 0.788 0.087
H 0.473 -1.425 0.032
H -2.020 -1.107 1.766
C -1.165 -0.064 0.085
C 1.262 0.737 -1.563
C 2.698 0.073 0.377
N -4.583 -0.338 0.104
H -1.948 -2.078 0.288
H 2.936 -0.882 -0.097
H 1.365 -0.223 -2.073
C -2.143 -1.081 0.684
H 1.119 1.516 0.420
C -3.521 -0.707 0.375
H 2.073 1.382 -1.901
C 0.261 -0.432 0.443
H 2.753 -0.064 1.457
H 0.326 1.194 -1.882
H -2.294 1.508 0.322
C 1.317 0.553 -0.052
H -1.289 -0.069 -1.002
H 0.329 -0.513 1.532
O -1.416 1.231 0.598
SMILES: CC(C)C[C@H](O)CC#N

24
C8H13F3
F 0.707 4.245 -0.396
H 0.428 -4.226 1.385
H -1.456 -0.196 -1.743
F 2.091 4.150 1.253
H -1.871 -2.568 -1.579
H 1.384 1.694 1.515
C -1.176 -0.689 -0.809
C 0.324 -3.685 0.456
H -2.012 -0.547 -0.119
F -0.020 3.897 1.602
H 0.343 -0.499 0.701
C 1.125 2.125 0.548
H 1.138 -3.753 -0.254
C -0.128 1.474 -0.020
H -0.390 1.954 -0.965
H 1.974 1.981 -0.120
H -0.137 -2.335 -1.744
C -0.764 -2.965 0.188
C 0.974 3.605 0.751
C -0.984 -2.184 -1.070
H 0.906 -0.180 -0.925
H -1.559 -2.917 0.926
C 0.067 -0.019 -0.241
H -0.964 1.638 0.662
SMILES: C=CCCCCCC(F)(F)F

32
C12H16N2O2
C -0.123 0.034 0.763
H -2.102 0.768 -4.067
H 1.125 -1.398 0.140
C -0.449 -0.331 -4.886
C -0.490 0.608 -2.665
H -0.187 -2.836 2.446
H -0.995 1.162 -1.884
O -0.573 1.173 0.695
C -0.094 0.683 3.588
H -1.548 -1.419 1.282
H 0.971 -1.704 2.686
H 0.299 2.491 4.658
H -1.367 1.866 4.837
C -1.108 0.382 -3.888
C 0.831 -0.819 -4.655
C -1.177 -0.197 2.996
N 0.276 -2.041 2.029
C 0.797 0.120 -2.426
C -0.528 2.003 4.153
H -0.931 -0.503 -5.838
H 2.448 -0.971 -3.250
N 0.848 -0.444 -0.030
H 1.348 -1.372 -5.425
O 1.068 0.329 3.589
H -0.879 2.619 3.324
H -2.035 0.417 2.728
H 2.509 0.105 -1.138
H 1.347 1.391 -0.791
C 1.450 -0.592 -3.428
C 1.448 0.348 -1.086
H -1.499 -0.902 3.768
C -0.681 -0.971 1.773
SMILES: CC(=O)C[C@H](N)C(=O)NCc1ccccc1

21
C8H7F3O3
C 1.980 1.358 -1.251
H 5.291 0.543 0.248
H 1.796 -1.189 0.212
O -1.443 0.863 0.725
C -0.350 -1.266 0.419
C 0.949 0.251 -1.085
C 3.279 1.051 -0.662
H 1.558 2.242 -0.765
H 1.124 0.194 1.041
F -3.886 0.270 1.950
F -4.829 -1.231 0.739
C 4.345 0.774 -0.175
C -1.500 -0.319 0.589
C -3.854 -0.340 0.776
O -2.686 -1.031 0.591
H -0.310 -1.898 1.307
O 0.154 0.015 -1.963
H 2.068 1.576 -2.313
C 0.944 -0.506 0.224
H -0.567 -1.910 -0.430
F -4.061 0.553 -0.175
SMILES: C#CCC(=O)CCC(=O)OC(F)(F)F

20
C5H13NSi
C -1.361 1.391 0.058
H -1.176 2.160 -0.693
H -2.183 0.766 -0.296
Si 0.170 0.374 0.393
N -0.443 -2.514 -1.673
H 1.071 0.326 -1.899
C -0.356 -1.252 -1.836
H -1.268 -2.874 -2.148
C -0.200 -0.950 1.650
H 1.573 -1.109 -0.982
H -0.575 -0.517 2.578
H -0.947 -1.650 1.272
H 1.277 1.969 1.928
H -1.098 -0.688 -2.411
C 1.549 1.481 0.991
H 1.772 2.261 0.262
H 2.465 0.914 1.165
H -1.698 1.891 0.968
H 0.697 -1.525 1.885
C 0.731 -0.453 -1.212
SMILES: C[Si](C)(C)CC=N